Bond lengths and angles of C=C[C@@H](O/C=C\F)c1ccccc1 (computed, gas phase, atoms numbered as in the SMILES, hydrogens last):

bond: length (Å)
C1=C2: 1.330
C2-C3: 1.501
C3-O4: 1.432
O4-C5: 1.356
C5=C6: 1.328
C6-F7: 1.341
C3-C8: 1.506
C8:C9: 1.394
C9:C10: 1.389
C10:C11: 1.392
C11:C12: 1.390
C12:C13: 1.391
C13:C8: 1.391
C1-H14: 1.081
C1-H15: 1.080
C2-H16: 1.083
C3-H17: 1.098
C5-H18: 1.082
C6-H19: 1.077
C9-H20: 1.081
C10-H21: 1.081
C11-H22: 1.081
C12-H23: 1.081
C13-H24: 1.083

angle: value (degrees)
C1-C2-C3: 125.1
C2-C3-O4: 105.5
C2-C3-C8: 114.2
O4-C3-C8: 111.8
C3-O4-C5: 113.8
O4-C5-C6: 122.4
C5-C6-F7: 121.8
C3-C8-C9: 120.4
C3-C8-C13: 120.1
C9-C8-C13: 119.5
C8-C9-C10: 120.1
C9-C10-C11: 120.2
C10-C11-C12: 119.8
C11-C12-C13: 119.9